# Bond lengths and angles, computed (gas phase, atoms numbered as in the SMILES, hydrogens last)

## CC(=O)N/C=C/[S@@](C)=O

| bond | length (Å) |
| --- | --- |
| C1-C2 | 1.508 |
| C2=O3 | 1.214 |
| C2-N4 | 1.374 |
| N4-C5 | 1.390 |
| C5=C6 | 1.335 |
| C6-S7 | 1.770 |
| S7-C8 | 1.798 |
| S7=O9 | 1.484 |
| C1-H10 | 1.085 |
| C1-H11 | 1.089 |
| C1-H12 | 1.088 |
| N4-H13 | 1.003 |
| C5-H14 | 1.083 |
| C6-H15 | 1.078 |
| C8-H16 | 1.088 |
| C8-H17 | 1.089 |
| C8-H18 | 1.087 |

| angle | value (degrees) |
| --- | --- |
| C1-C2-O3 | 122.7 |
| C1-C2-N4 | 114.8 |
| O3-C2-N4 | 122.6 |
| C2-N4-C5 | 126.3 |
| N4-C5-C6 | 127.5 |
| C5-C6-S7 | 116.3 |
| C6-S7-C8 | 96.3 |
| C6-S7-O9 | 107.3 |
| C8-S7-O9 | 106.6 |

## CC(=O)N/C=C\[Si](C)(C)C

| bond | length (Å) |
| --- | --- |
| C1-C2 | 1.508 |
| C2=O3 | 1.214 |
| C2-N4 | 1.374 |
| N4-C5 | 1.392 |
| C5=C6 | 1.342 |
| C6-Si7 | 1.858 |
| Si7-C8 | 1.867 |
| Si7-C9 | 1.877 |
| Si7-C10 | 1.867 |
| C1-H11 | 1.088 |
| C1-H12 | 1.089 |
| C1-H13 | 1.086 |
| N4-H14 | 1.004 |
| C5-H15 | 1.081 |
| C6-H16 | 1.087 |
| C8-H17 | 1.091 |
| C8-H18 | 1.091 |
| C8-H19 | 1.090 |
| C9-H20 | 1.092 |
| C9-H21 | 1.092 |
| C9-H22 | 1.092 |
| C10-H23 | 1.090 |
| C10-H24 | 1.091 |
| C10-H25 | 1.091 |

| angle | value (degrees) |
| --- | --- |
| C1-C2-O3 | 122.6 |
| C1-C2-N4 | 114.8 |
| O3-C2-N4 | 122.6 |
| C2-N4-C5 | 122.6 |
| N4-C5-C6 | 125.4 |
| C5-C6-Si7 | 131.5 |
| C6-Si7-C8 | 108.4 |
| C6-Si7-C9 | 112.9 |
| C6-Si7-C10 | 108.9 |
| C8-Si7-C9 | 108.7 |
| C8-Si7-C10 | 109.2 |
| C9-Si7-C10 | 108.7 |